Computed geometry (isolated molecules, Å, at the energy minimum)

26
C7H16BNO
H 3.1496 1.3475 -0.3550
H 1.2685 0.0610 -3.3117
H -3.4136 -1.4016 3.4840
C -2.7657 -0.3778 1.7421
H -1.0799 -0.9734 -0.2791
H -4.1730 0.1635 3.2352
C 2.5203 1.3341 -1.2451
H -0.9002 0.2307 2.3194
H 2.8235 -1.2817 -1.8916
O -3.5008 -0.6977 0.8233
H -2.5124 0.0780 3.8592
N -1.4741 -0.0191 1.5360
C -0.8935 -0.0104 0.2109
C 1.4620 0.2320 -1.1616
H -1.4244 0.7071 -0.4297
C 0.6274 0.2199 -2.4416
H 1.2063 0.5996 1.1755
H 2.8121 -1.1626 -0.1311
H 3.1634 1.1765 -2.1145
H -0.1195 -0.5747 -2.4319
C 2.1820 -1.1274 -1.0209
H 2.0620 2.3189 -1.3484
C -3.2304 -0.3738 3.1779
H 1.4768 -1.9593 -0.9766
B 0.6277 0.3233 0.1603
H 0.1059 1.1673 -2.5846

Structure: CC(=O)NCBC(C)(C)C